**Conformers, computed (gas phase, atoms numbered as in the SMILES, hydrogens last, machine-learned potential, ±0.4 kJ/mol)**

CN[C@]1(P(C)C)CCCC[C@@H]1C[C@@H](O)c1ccn(C(F)F)n1:

| conformer | shape | relative energy (kJ/mol) |
| --- | --- | --- |
| 1 | C1-N2-C3-P4 61°; N2-C3-P4-C5 166°; C10-C11-C12-C13 -64°; C11-C12-C13-O14 -70°; C12-C13-O14-H45 50°; N2 on C3 axial; P4 on C3 equatorial; C12 on C11 equatorial; hydrogen bond O14-H···N2 1.80 Å | 0.00 |
| 2 | C1-N2-C3-P4 76°; N2-C3-P4-C5 17°; C10-C11-C12-C13 -66°; C11-C12-C13-O14 -74°; C12-C13-O14-H45 54°; N2 on C3 axial; P4 on C3 equatorial; C12 on C11 equatorial; hydrogen bond O14-H···N2 1.82 Å | 3.21 |
| 3 | C1-N2-C3-P4 -69°; N2-C3-P4-C5 -60°; C10-C11-C12-C13 95°; C11-C12-C13-O14 -53°; C12-C13-O14-H45 130°; N2 on C3 axial; P4 on C3 equatorial; C12 on C11 equatorial; hydrogen bond O14-H···N22 2.08 Å | 5.38 |
| 4 | C1-N2-C3-P4 72°; N2-C3-P4-C5 16°; C10-C11-C12-C13 69°; C11-C12-C13-O14 56°; C12-C13-O14-H45 68°; N2 on C3 axial; P4 on C3 equatorial; C12 on C11 equatorial | 9.39 |
| 5 | C1-N2-C3-P4 148°; N2-C3-P4-C5 -57°; C10-C11-C12-C13 59°; C11-C12-C13-O14 149°; C12-C13-O14-H45 175°; N2 on C3 equatorial; P4 on C3 axial; C12 on C11 axial | 18.44 |

CC(=O)NCN(C)[C@]1(F)CCCNC1:

| conformer | shape | relative energy (kJ/mol) |
| --- | --- | --- |
| 1 | C1-C2-N4-C5 -175°; C2-N4-C5-N6 104°; N4-C5-N6-C7 -59°; C5-N6-C8-F9 -56°; N6 on C8 axial; F9 on C8 equatorial | 0.00 |
| 2 | C1-C2-N4-C5 178°; C2-N4-C5-N6 -128°; N4-C5-N6-C7 -129°; C5-N6-C8-F9 66°; N6 on C8 equatorial; F9 on C8 axial | 12.80 |
| 3 | C1-C2-N4-C5 174°; C2-N4-C5-N6 -84°; N4-C5-N6-C7 -81°; C5-N6-C8-F9 56°; N6 on C8 equatorial; F9 on C8 axial | 13.45 |
| 4 | C1-C2-N4-C5 -7°; C2-N4-C5-N6 -73°; N4-C5-N6-C7 -68°; C5-N6-C8-F9 53°; N6 on C8 equatorial; F9 on C8 axial | 20.15 |
| 5 | C1-C2-N4-C5 2°; C2-N4-C5-N6 71°; N4-C5-N6-C7 63°; C5-N6-C8-F9 -51°; N6 on C8 axial; F9 on C8 equatorial | 21.67 |

O=[N+]([O-])[C@H](Nc1cnnc2cc[nH]c12)c1cccc2cncnc12:

| conformer | shape | relative energy (kJ/mol) |
| --- | --- | --- |
| 1 | O1-N2-C4-N5 -166°; N2-C4-N5-C6 72°; C4-N5-C6-C7 71°; N2-C4-C15-C16 -101°; hydrogen bond N5-H···N23 2.11 Å | 0.00 |
| 2 | O1-N2-C4-N5 -149°; N2-C4-N5-C6 -112°; C4-N5-C6-C7 -110°; N2-C4-C15-C16 22°; hydrogen bond N13-H···O3 1.98 Å | 1.93 |
| 3 | O1-N2-C4-N5 45°; N2-C4-N5-C6 72°; C4-N5-C6-C7 180°; N2-C4-C15-C16 -87°; hydrogen bond N5-H···N23 1.98 Å; hydrogen bond N13-H···O3 2.09 Å | 3.76 |
| 4 | O1-N2-C4-N5 175°; N2-C4-N5-C6 -89°; C4-N5-C6-C7 -88°; N2-C4-C15-C16 -134°; hydrogen bond N13-H···O3 2.08 Å | 5.93 |
| 5 | O1-N2-C4-N5 -156°; N2-C4-N5-C6 74°; C4-N5-C6-C7 77°; N2-C4-C15-C16 34°; hydrogen bond N13-H···O3 2.26 Å | 7.05 |

O=C(O)[C@H]([SiH3])NCF:

| conformer | shape | relative energy (kJ/mol) |
| --- | --- | --- |
| 1 | O1-C2-O3-H9 0°; O1-C2-C4-Si5 92°; C2-C4-N6-C7 -88°; C4-N6-C7-F8 56° | 0.00 |
| 2 | O1-C2-O3-H9 180°; O1-C2-C4-Si5 -71°; C2-C4-N6-C7 -90°; C4-N6-C7-F8 -63°; hydrogen bond O3-H···N6 1.98 Å | 5.61 |
| 3 | O1-C2-O3-H9 0°; O1-C2-C4-Si5 -53°; C2-C4-N6-C7 -154°; C4-N6-C7-F8 61° | 9.15 |
| 4 | O1-C2-O3-H9 180°; O1-C2-C4-Si5 -27°; C2-C4-N6-C7 83°; C4-N6-C7-F8 65°; hydrogen bond O3-H···N6 1.99 Å | 11.38 |
| 5 | O1-C2-O3-H9 -175°; O1-C2-C4-Si5 -24°; C2-C4-N6-C7 -89°; C4-N6-C7-F8 71° | 11.88 |

Cc1ccc(/C=C/[C@H]2C[C@@H]2OC(F)(F)F)cc1:

| conformer | shape | relative energy (kJ/mol) |
| --- | --- | --- |
| 1 | C4-C5-C6-C7 -165°; C6-C7-C8-C9 18°; C9-C10-O11-C12 -154°; C10-O11-C12-F13 -176° | 0.00 |
| 2 | C4-C5-C6-C7 6°; C6-C7-C8-C9 17°; C9-C10-O11-C12 -157°; C10-O11-C12-F13 62° | 0.02 |
| 3 | C4-C5-C6-C7 -172°; C6-C7-C8-C9 21°; C9-C10-O11-C12 85°; C10-O11-C12-F13 176° | 1.54 |
| 4 | C4-C5-C6-C7 -11°; C6-C7-C8-C9 -101°; C9-C10-O11-C12 -156°; C10-O11-C12-F13 -177° | 2.69 |
| 5 | C4-C5-C6-C7 -16°; C6-C7-C8-C9 -103°; C9-C10-O11-C12 -153°; C10-O11-C12-F13 -55° | 2.78 |

Cc1ccc(/C=C\[C@H]2C[C@H]2OC(F)(F)F)cc1:

| conformer | shape | relative energy (kJ/mol) |
| --- | --- | --- |
| 1 | C4-C5-C6-C7 -140°; C6-C7-C8-C9 158°; C9-C10-O11-C12 167°; C10-O11-C12-F13 -56° | 0.00 |
| 2 | C4-C5-C6-C7 45°; C6-C7-C8-C9 155°; C9-C10-O11-C12 166°; C10-O11-C12-F13 -58° | 0.22 |
| 3 | C4-C5-C6-C7 -144°; C6-C7-C8-C9 47°; C9-C10-O11-C12 169°; C10-O11-C12-F13 -58° | 6.23 |